Relaxed molecules, calculated positions (Å). Atoms in no particular order

atom x y z
C1 -0.552 -1.214 -2.229
H2 0.475 -0.865 -2.365
C3 -0.892 0.292 -0.443
C4 2.423 -0.450 1.010
C5 -2.125 0.881 1.618
H6 -2.708 1.368 -0.334
N7 -1.364 -0.272 -1.484
N8 -2.380 0.540 2.692
H9 -0.523 -2.176 -1.715
O10 0.786 1.062 1.066
C11 1.406 -0.851 0.096
H12 -1.007 -1.369 -3.203
H13 3.344 -0.959 1.226
H14 1.399 -1.741 -0.503
C15 1.994 0.712 1.562
C16 -1.796 1.292 0.253
C17 0.424 0.099 0.162
H18 -1.319 2.271 0.299
H19 2.413 1.381 2.292

Bonds of each atom but hydrogen, with their lengths:
C1: H2 1.093, N7 1.450, H9 1.091, H12 1.086
C3: N7 1.275, C16 1.517, C17 1.461
C4: C11 1.425, H13 1.074, C15 1.356
C5: N8 1.155, C16 1.463
N7: C1 1.450, C3 1.275
N8: C5 1.155
O10: C15 1.352, C17 1.370
C11: C4 1.425, H14 1.073, C17 1.368
C15: C4 1.356, O10 1.352, H19 1.075
C16: C3 1.517, C5 1.463, H6 1.087, H18 1.090
C17: C3 1.461, O10 1.370, C11 1.368

Double bond: C3=N7
Triple bond: C5#N8
Aromatic bonds: C4:C11, C4:C15, O10:C15, O10:C17, C11:C17

SMILES: C/N=C(/CC#N)c1ccco1

Atoms in the order of the SMILES: C1, N7, C3, C16, C5, N8, C17, C11, C4, C15, O10

atom x y z
H1 2.301 -1.623 2.303
C2 -1.129 -1.496 0.194
H3 1.374 3.456 -0.532
O4 -0.429 -3.309 -1.439
H5 1.112 0.923 -1.573
C6 0.413 1.463 -0.960
C7 -0.582 3.009 0.297
C8 -0.776 -2.205 -1.128
C9 2.283 -0.972 1.433
H10 -1.971 -1.931 0.722
C11 -0.017 -1.220 1.166
N12 -1.061 -1.077 -1.851
O13 -0.191 -0.912 2.315
C14 0.550 2.777 -0.411
H15 -2.593 -0.095 -0.706
H16 -0.933 3.842 0.877
O17 -1.418 1.939 0.227
O18 1.182 -1.315 0.583
H19 3.171 -1.112 0.828
H20 -1.169 -0.937 -2.842
C21 -0.794 1.005 -0.541
C22 -1.519 -0.275 -0.721
H23 2.193 0.062 1.759

Bonds of each atom but hydrogen, with their lengths:
C2: C8 1.541, H10 1.085, C11 1.502, C22 1.575
O4: C8 1.198
C6: H5 1.075, C14 1.431, C21 1.357
C7: C14 1.355, H16 1.074, O17 1.360
C8: C2 1.541, O4 1.198, N12 1.370
C9: H1 1.087, O18 1.433, H19 1.084, H23 1.088
C11: C2 1.502, O13 1.202, O18 1.337
N12: C8 1.370, H20 1.007, C22 1.459
O13: C11 1.202
C14: H3 1.075, C6 1.431, C7 1.355
O17: C7 1.360, C21 1.361
O18: C9 1.433, C11 1.337
C21: C6 1.357, O17 1.361, C22 1.482
C22: C2 1.575, N12 1.459, H15 1.089, C21 1.482

Double bonds: O4=C8, C11=O13
Aromatic bonds: C6:C14, C6:C21, C7:C14, C7:O17, O17:C21

SMILES: COC(=O)[C@@H]1C(=O)N[C@@H]1c1ccco1

Atoms in the order of the SMILES: C9, O18, C11, O13, C2, C8, O4, N12, C22, C21, C6, C14, C7, O17